## Computed effects of one substituent (isolated molecules, 298.15 K, ±2 kJ/mol)

### Bond dissociation enthalpy

substituent: molecule, product, bond dissociation enthalpy (kJ/mol)
benzyl: CSc1cccc(Cc2ccccc2)c1, CSc1c[c]cc(Cc2ccccc2)c1 + [H], 470
acetamido: CSc1cccc(NC(C)=O)c1, CSc1c[c]cc(NC(C)=O)c1 + [H], 472
methyl: CSc1cccc(C)c1, CSc1c[c]cc(C)c1 + [H], 466
methoxycarbonyl: COC(=O)c1cccc(SC)c1, COC(=O)c1c[c]cc(SC)c1 + [H], 472
methoxy: COc1cccc(SC)c1, COc1c[c]cc(SC)c1 + [H], 470

methoxy: COc1ccccc1C(N)=O, COc1ccc[c]c1C(N)=O + [H], 481
methylthio: CSc1ccccc1C(N)=O, CSc1ccc[c]c1C(N)=O + [H], 477
methylsulfonyl: CS(=O)(=O)c1ccccc1C(N)=O, CS(=O)(=O)c1ccc[c]c1C(N)=O + [H], 475
carboxy: NC(=O)c1ccccc1C(=O)O, NC(=O)c1[c]cccc1C(=O)O + [H], 465
ethynyl: C#Cc1ccccc1C(N)=O, C#Cc1ccc[c]c1C(N)=O + [H], 481

### Deprotonation enthalpy

substituent: molecule, product, deprotonation enthalpy (kJ/mol)
nitro: CS(=O)(=O)COC[N+](=O)[O-], CS(=O)(=O)CO[CH-][N+](=O)[O-], 1422
methoxycarbonyl: COC(=O)COCS(C)(=O)=O, COC(=O)[CH-]OCS(C)(=O)=O, 1494
acetyl: CC(=O)COCS(C)(=O)=O, CC(=O)[CH-]OCS(C)(=O)=O, 1462
carbamoyl: CS(=O)(=O)COCC(N)=O, CS(=O)(=O)CO[CH-]C(N)=O, 1510
cyano: CS(=O)(=O)COCC#N, CS(=O)(=O)CO[CH-]C#N, 1506